Isomers, computed (isolated molecules, 298.15 K)

C9H11F3O2 (±1 kJ/mol):

isomer	ΔH relative to the lowest isomer listed (kJ/mol)
CC(=O)C[C@H]1C[C@@H]1/C=C\OC(F)(F)F	0.0
CC(=O)C[C@H]1C[C@@H]1/C=C/OC(F)(F)F	1.2
CC(=O)C[C@H]1C[C@H]1/C=C/OC(F)(F)F	3.1
CC(=O)C[C@H]1C[C@H]1/C=C\OC(F)(F)F	4.3

C7H12N2O (±0.8 kJ/mol):

isomer	ΔH relative to the lowest isomer listed (kJ/mol)
CC(=O)N/C=N/CC1CC1	0.0
CC(=O)N/C=N\CC1CC1	12.7

C6H14N2S (±1.7 kJ/mol):

isomer	ΔH relative to the lowest isomer listed (kJ/mol)
CN(C)CC(=S)N(C)C	0.0
CSC/C=N/CN(C)C	25.1
CSC/N=C/CN(C)C	37.5

C14H21N3O4S2 (±4 kJ/mol):

isomer	ΔH relative to the lowest isomer listed (kJ/mol)
O=C(Nc1ncc[nH]1)[C@H]1CCC[C@H](S(=O)(=O)[C@@H]2CCCSC2)O1	0.0
CN(C)/C(=C/c1cscn1)NC(=O)[C@]1(S(C)(=O)=O)CCCOC1	105.2

C10H11Cl (±0.9 kJ/mol):

isomer	ΔH relative to the lowest isomer listed (kJ/mol)
CC/C=C/c1cccc(Cl)c1	0.0
CC/C=C\c1cccc(Cl)c1	8.2

C15H16BrN3O2 (±4 kJ/mol):

isomer	ΔH relative to the lowest isomer listed (kJ/mol)
CC(=O)c1cc(Br)cc2cnc3c(c12)NCC[C@H](NO)C3	0.0
CC(C)c1nnc([N+](=O)[O-])cc1CCc1ccccc1Br	190.5